# Deprotonation enthalpies (computed, isolated molecules, 298.15 K, ±0.6 kcal/mol)

## CC(=O)NCNC(=O)NCC(C)C

ion formed	atom	deprotonation enthalpy (kcal/mol)
CC(=O)[N-]CNC(=O)NCC(C)C	N	348.4
CC(=O)NC[N-]C(=O)NCC(C)C	N	351.4
CC(=O)NCNC(=O)[N-]CC(C)C	N	352.2
[CH2-]C(=O)NCNC(=O)NCC(C)C	C	366.5

## CC(=O)NCNC(=O)NCC1CC1

ion formed	atom	deprotonation enthalpy (kcal/mol)
CC(=O)[N-]CNC(=O)NCC1CC1	N	348.8
CC(=O)NC[N-]C(=O)NCC1CC1	N	351.6
CC(=O)NCNC(=O)[N-]CC1CC1	N	352.0
[CH2-]C(=O)NCNC(=O)NCC1CC1	C	368.6

## CC(=O)NCNC(=O)NCCN

ion formed	atom	deprotonation enthalpy (kcal/mol)
CC(=O)NCNC(=O)[N-]CCN	N	351.5
CC(=O)[N-]CNC(=O)NCCN	N	351.8
CC(=O)NC[N-]C(=O)NCCN	N	352.9
[CH2-]C(=O)NCNC(=O)NCCN	C	368.7

## CC(=O)NCNC(=O)NCCl

ion formed	atom	deprotonation enthalpy (kcal/mol)
CC(=O)NC[N-]C(=O)NCCl	N	342.6
CC(=O)[N-]CNC(=O)NCCl	N	343.9
[CH2-]C(=O)NCNC(=O)NCCl	C	364.8

## CC(=O)NCNC(=O)NCN

ion formed	atom	deprotonation enthalpy (kcal/mol)
CC(=O)NC[N-]C(=O)NCN	N	349.5
CC(=O)NCNC(=O)[N-]CN	N	350.4
CC(=O)[N-]CNC(=O)NCN	N	350.7
[CH2-]C(=O)NCNC(=O)NCN	C	367.0
CC(=O)NCNC(=O)NC[NH-]	N	378.5

## CC(=O)NCNC(=O)NCO

ion formed	atom	deprotonation enthalpy (kcal/mol)
CC(=O)[N-]CNC(=O)NCO	N	342.8
CC(=O)NC[N-]C(=O)NCO	N	346.3
CC(=O)NCNC(=O)[N-]CO	N	347.9
CC(=O)NCNC(=O)NC[O-]	O	353.0
[CH2-]C(=O)NCNC(=O)NCO	C	365.7

## CC(=O)NCNC(=O)NCOC(C)=O

ion formed	atom	deprotonation enthalpy (kcal/mol)
CC(=O)NC[N-]C(=O)NCOC(C)=O	N	346.9
CC(=O)NCNC(=O)[N-]COC(C)=O	N	347.4
CC(=O)[N-]CNC(=O)NCOC(C)=O	N	350.3
[CH2-]C(=O)OCNC(=O)NCNC(C)=O	C	358.1
[CH2-]C(=O)NCNC(=O)NCOC(C)=O	C	366.6

## CC(=O)NCNC(=O)NCS(C)(=O)=O

ion formed	atom	deprotonation enthalpy (kcal/mol)
CC(=O)NCNC(=O)[N-]CS(C)(=O)=O	N	337.9
CC(=O)[N-]CNC(=O)NCS(C)(=O)=O	N	338.9
CC(=O)NC[N-]C(=O)NCS(C)(=O)=O	N	339.2
CC(=O)NCNC(=O)N[CH-]S(C)(=O)=O	C	353.1
[CH2-]C(=O)NCNC(=O)NCS(C)(=O)=O	C	354.5
[CH2-]S(=O)(=O)CNC(=O)NCNC(C)=O	C	354.7

## CC(=O)OCNC(=O)NCBr

ion formed	atom	deprotonation enthalpy (kcal/mol)
CC(=O)OC[N-]C(=O)NCBr	N	343.2
[CH2-]C(=O)OCNC(=O)NCBr	C	350.5

## CC(=O)OCNC(=O)NCC(=O)O

ion formed	atom	deprotonation enthalpy (kcal/mol)
CC(=O)OCNC(=O)NCC(=O)[O-]	O	330.9
CC(=O)OCNC(=O)[N-]CC(=O)O	N	336.1
CC(=O)OC[N-]C(=O)NCC(=O)O	N	336.3
[CH2-]C(=O)OCNC(=O)NCC(=O)O	C	347.0
CC(=O)OCNC(=O)N[CH-]C(=O)O	C	351.1

## CC(=O)OCNC(=O)NCC(C)(C)C

ion formed	atom	deprotonation enthalpy (kcal/mol)
CC(=O)OCNC(=O)[N-]CC(C)(C)C	N	352.7
CC(=O)OC[N-]C(=O)NCC(C)(C)C	N	352.9
[CH2-]C(=O)OCNC(=O)NCC(C)(C)C	C	360.4

## CC(=O)OCNC(=O)NCC(C)C

ion formed	atom	deprotonation enthalpy (kcal/mol)
CC(=O)OCNC(=O)[N-]CC(C)C	N	353.5
CC(=O)OC[N-]C(=O)NCC(C)C	N	353.7
[CH2-]C(=O)OCNC(=O)NCC(C)C	C	354.5